## Calculated electron affinities of radicals (gas phase, 298.15 K, ±0.6 kcal/mol)

radical,anion,electron affinity (kcal/mol)
[NH]CC1CCCC(F)N1,[NH-]CC1CCCC(F)N1,25.4
[NH]Cc1cc(Cl)cc(C(F)(F)F)c1,[NH-]Cc1cc(Cl)cc(C(F)(F)F)c1,33.9
CC(=O)NCOC(=O)[C](N)c1ccccc1,CC(=O)NCOC(=O)[C-](N)c1ccccc1,41.1
C=C[CH]C(=O)Nc1cccc(CC)c1,C=C[CH-]C(=O)Nc1cccc(CC)c1,47.1
[CH2]C(=O)NCOC(=O)C(N)c1ccccc1,[CH2-]C(=O)NCOC(=O)C(N)c1ccccc1,47.1
CC(=O)NCOC(=O)C([NH])c1ccccc1,CC(=O)NCOC(=O)C([NH-])c1ccccc1,50.4
NS(=O)(=O)[CH]Cl,NS(=O)(=O)[CH-]Cl,53.9
C=CCC(=O)[N]c1cccc(CC)c1,C=CCC(=O)[N-]c1cccc(CC)c1,63.6
CC(=O)[N]COC(=O)C(N)c1ccccc1,CC(=O)[N-]COC(=O)C(N)c1ccccc1,76.0
[NH]S(=O)(=O)CCl,[NH-]S(=O)(=O)CCl,84.1
C=CC=C(CF)C([O])=O,C=CC=C(CF)C(=O)[O-],88.9